Computed geometry (gas phase, Å, at the energy minimum)

C#CN(c1cncc(F)n1)S(=O)(=O)c1cc(CN)cnc1C=C, C14H12FN5O2S

Rotational constants (GHz): 0.300, 0.250, 0.181

35
C#CN(c1cncc(F)n1)S(=O)(=O)c1cc(CN)cnc1C=C
N 3.0180 2.1067 2.1842
H 2.2800 2.6102 1.7070
N -2.1428 -0.5109 -0.7230
C 0.3283 -2.6254 -0.9839
N 2.1332 -1.5378 0.1628
H 0.7552 -3.7701 -2.6907
N -1.0727 1.4988 -0.2396
H 3.2635 0.5028 3.4770
H 1.6986 1.2846 3.6789
H -3.9081 -2.6411 -3.0504
H 3.4677 2.7611 2.8105
C -0.7493 2.7066 -0.6186
C -1.1236 3.2765 -1.8246
C -2.2113 1.3342 -2.3257
N -1.8639 2.5684 -2.6759
H 3.6869 -0.5792 1.0894
C 2.4494 0.9894 2.9387
C 2.6104 -0.7026 1.0735
C 1.1394 -3.1062 -1.9309
F -0.0019 3.4057 0.2342
C 0.4586 -0.1529 1.8938
H -2.8089 0.7599 -3.0167
S -1.8058 -1.1316 0.8411
C -3.3832 -2.0155 -2.3726
C -1.8085 0.8005 -1.0967
C 1.8249 0.0159 1.9813
H -0.8314 4.2797 -2.0948
C -0.0555 -1.0243 0.9350
C 0.8024 -1.7166 0.0701
H -0.7140 -2.9060 -0.9745
C -2.8028 -1.3110 -1.5890
O -2.2310 -2.4842 0.7619
H 2.1870 -2.8450 -1.9501
O -2.3678 -0.2371 1.7888
H -0.2212 0.3966 2.5292

C#CN(c1ncc(C(F)F)s1)S(=O)(=O)c1ccccn1, C11H7F2N3O2S2

Rotational constants (GHz): 0.517, 0.189, 0.172

27
C#CN(c1ncc(C(F)F)s1)S(=O)(=O)c1ccccn1
C 1.2194 0.8888 -2.3488
H 2.0531 -0.4504 3.5145
C -0.9288 0.5337 -1.7376
C 1.3081 -2.0931 2.3205
C -0.3649 -0.6173 1.4515
C 0.8311 1.8714 -3.2576
S -2.0272 -0.3799 -0.6867
F 3.2072 -2.7651 3.4739
O -1.7815 -1.7723 -0.8238
H 1.7123 -4.0380 3.1988
O -3.3242 0.1781 -0.8165
H 2.2618 0.6311 -2.2214
H -0.8458 2.9422 -4.0722
C -2.0304 2.4219 1.5603
C -1.4357 1.4978 -2.5929
C 2.2107 -3.2218 2.6775
F 2.7847 -3.7469 1.5616
S 0.0201 -2.2825 1.1915
C 1.3400 -0.8223 2.7977
H 1.5764 2.3816 -3.8493
N -1.4731 0.0254 0.8510
N 0.3533 0.2180 -1.5920
C -0.5148 2.1810 -3.3810
C -1.7519 1.2940 1.2539
H -2.2847 3.4078 1.8579
H -2.4957 1.6952 -2.6274
N 0.3806 0.0217 2.2964

C#CN1[C@H](C)[C@H](C)N[C@]1(C)N(C)C, C10H19N3

Rotational constants (GHz): 1.065, 0.718, 0.609

32
C#CN1[C@H](C)[C@H](C)N[C@]1(C)N(C)C
C -1.7850 -1.8012 -0.3518
H 1.0703 2.4334 -0.9019
H 0.3502 2.6859 2.7547
C 0.2884 2.4466 1.6944
C 0.8626 -2.9528 -0.9975
H 1.1849 -1.0657 -1.9424
H -1.3264 0.3727 2.1037
H -1.9396 -2.7582 -0.8506
H -0.0145 -0.8127 2.2776
N -0.6413 0.3796 -0.4908
C 1.5669 1.4938 -0.6711
H -2.7380 -1.2749 -0.3176
N 0.6147 1.0350 1.5341
C -0.2706 0.2372 2.3707
H -2.5103 3.1274 -1.8865
H 2.4927 1.6985 -0.1353
H 1.7985 1.0049 -1.6159
H -0.7222 2.6932 1.3473
H -0.1327 0.5456 3.4057
C -0.7733 -0.9531 -1.1011
H 1.9238 -3.1983 -0.9598
C 0.6755 -1.4518 -1.0483
H 0.3851 -3.3728 -0.1150
H -1.4557 -1.9833 0.6696
H 0.4430 -3.4242 -1.8862
H 1.0024 3.0758 1.1718
C -1.3129 1.4068 -1.0152
H 2.1610 -0.8338 0.2608
N 1.1544 -0.8092 0.1687
C -1.9419 2.3214 -1.4976
H -1.0927 -0.8363 -2.1382
C 0.6827 0.5709 0.1637

C#CN1[C@H](C)[C@H](C)N[C@@]1(C)N(C)C, C10H19N3

Rotational constants (GHz): 0.992, 0.815, 0.547

32
C#CN1[C@H](C)[C@H](C)N[C@@]1(C)N(C)C
H 2.1474 0.2281 2.1186
C 0.1073 -0.3406 0.6195
H -1.5847 -0.5663 -2.8808
H -0.9705 -1.8870 1.6799
H -0.1393 -2.4460 0.2345
H 1.0135 -0.4245 3.3272
C -2.1648 -0.5170 -0.3291
H 1.3418 1.3105 3.2635
C -0.5396 -0.2948 -2.7422
N -0.9620 0.0574 -0.3264
H 0.7911 -2.0692 1.6973
C -0.0631 -1.7767 1.0906
H 1.4892 -1.0439 -0.6684
H 0.0253 -1.2155 -2.5876
H -0.1842 0.1827 -3.6545
N 0.1495 0.6551 1.6960
H -0.9065 1.5844 -1.7689
H 2.1456 0.0306 -2.7503
C 1.2203 0.4177 2.6512
C -0.4008 0.6409 -1.5528
H -1.9102 1.0454 1.6872
C -3.2681 -1.0152 -0.3216
H -1.4010 -0.0463 2.9922
H 1.0562 1.8203 -0.5214
C 1.0481 0.8957 -1.0977
N 1.3294 -0.1863 -0.1492
H -1.0146 1.6758 3.0707
H 1.8466 1.7620 -2.8998
C 2.0852 0.9666 -2.1947
H 3.0636 1.1721 -1.7651
H -4.2369 -1.4456 -0.3105
C -1.1135 0.8295 2.3923